# Bond strengths, computed (gas phase, 298.15 K, machine-learned potential, ±0.5 kcal/mol)

## C=CC(SC#N)c1ccc(N)cc1

bond,radicals formed,bond dissociation enthalpy (kcal/mol)
C-H,C=CC(SC#N)c1c[c]c(N)cc1 + [H],113.6
C-H,C=CC(SC#N)c1[c]cc(N)cc1 + [H],113.0
C-H,[CH]=CC(SC#N)c1ccc(N)cc1 + [H],112.2
C-H,C=[C]C(SC#N)c1ccc(N)cc1 + [H],107.7
C-N,C=CC(SC#N)c1cc[c]cc1 + [NH2],105.2
C-S,C=CC([S])c1ccc(N)cc1 + [C]#N,102.5
N-H,C=CC(SC#N)c1ccc([NH])cc1 + [H],92.0
C-C,C=C[CH]SC#N + Nc1cc[c]cc1,89.0
C-C,[CH]=C + N#CS[CH]c1ccc(N)cc1,86.9
C-H,C=C[C](SC#N)c1ccc(N)cc1 + [H],79.9
C-S,C=C[CH]c1ccc(N)cc1 + N#C[S],49.6

## NCc1cc(C=O)[nH]n1

bond,radicals formed,bond dissociation enthalpy (kcal/mol)
C-H,NCc1[c]c(C=O)[nH]n1 + [H],121.2
N-H,NCC1=N[N]C(C=O)=C1 + [H],109.1
C-C,NCc1c[c][nH]n1 + [CH]=O,106.2
C-C,[CH2]N + O=Cc1c[c]n[nH]1,102.2
N-H,[NH]Cc1cc(C=O)[nH]n1 + [H],100.1
C-H,NCc1cc([C]=O)[nH]n1 + [H],92.3
C-H,N[CH]c1cc(C=O)[nH]n1 + [H],83.8
C-N,[NH2] + [CH2]c1cc(C=O)[nH]n1,75.8

## CSC1COC(C(=O)O)C1

bond,radicals formed,bond dissociation enthalpy (kcal/mol)
O-H,CSC1COC(C([O])=O)C1 + [H],110.9
C-O,CSC1COC([C]=O)C1 + [OH],109.8
C-H,CSC1[CH]C(C(=O)O)OC1 + [H],97.6
C-H,CSC1[CH]OC(C(=O)O)C1 + [H],94.8
C-H,[CH2]SC1COC(C(=O)O)C1 + [H],94.4
C-H,CS[C]1COC(C(=O)O)C1 + [H],92.3
C-C,CSC1C[CH]OC1 + O=[C]O,86.8
C-H,CSC1CO[C](C(=O)O)C1 + [H],86.4
C-S,[CH3] + O=C(O)C1CC([S])CO1,74.6
C-S,C[S] + O=C(O)C1C[CH]CO1,71.4